# Calculated bonds broken and formed (gas phase, 298.15 K, bond dissociation enthalpies in kcal/mol, machine-learned potential, ±0.5 kcal/mol)

O=C1CC(CO)CN1C(F)(F)F + hydrogen chloride, Cl → OCCl + O=C1CCCN1C(F)(F)F
Broken: C-C in O=C1CC(CO)CN1C(F)(F)F 85.8, Cl-H in hydrogen chloride, Cl 103.0
Formed: C-Cl in OCCl 83.2, C-H in O=C1CCCN1C(F)(F)F 98.7
ΔH = 188.8 - 181.9 = 6.9 kcal/mol

O=C1CC(CO)CN1C1CC1 + hydrogen, [H][H] → O=C1CC(CO)CN1 + cyclopropane, C1CC1
Broken: N-C in O=C1CC(CO)CN1C1CC1 103.0, H-H in hydrogen, [H][H] 104.1
Formed: N-H in O=C1CC(CO)CN1 108.1, C-H in cyclopropane, C1CC1 108.7
ΔH = 207.1 - 216.8 = -9.7 kcal/mol